Conformers, computed (isolated molecules, atoms numbered as in the SMILES, hydrogens last, ±0.4 kJ/mol):

COC(=O)[C@@H]1[C@H](C(F)(F)F)N[C@@H]2CCCC[C@@]2(OC)[C@@H]1C(N)=O:

conformer: shape, ΔE (kJ/mol)
- 1: C1-O2-C3-O4 -3°; O2-C3-C5-C6 -3°; C5-C6-C7-F8 24°; C16-C17-O18-C19 45°; C17-C20-C21-N22 172°; C3 on C5 axial; C7 on C6 equatorial; C13 on C12 equatorial; C16 on C17 equatorial; O18 on C17 axial; C21 on C20 equatorial; N11 on C12 equatorial; O18 on C17 axial; C20 on C17 equatorial, 0.0
- 2: C1-O2-C3-O4 -5°; O2-C3-C5-C6 -95°; C5-C6-C7-F8 170°; C16-C17-O18-C19 44°; C17-C20-C21-N22 -93°; C3 on C5 axial; C7 on C6 equatorial; C13 on C12 equatorial; C16 on C17 equatorial; O18 on C17 axial; C21 on C20 equatorial; N11 on C12 equatorial; O18 on C17 axial; C20 on C17 equatorial; hydrogen bond N22-H···O4 2.10 Å, 9.9
- 3: C1-O2-C3-O4 4°; O2-C3-C5-C6 -147°; C5-C6-C7-F8 31°; C16-C17-O18-C19 -147°; C17-C20-C21-N22 -40°; C3 on C5 axial; C7 on C6 equatorial; C13 on C12 equatorial; C16 on C17 equatorial; O18 on C17 axial; C21 on C20 equatorial; N11 on C12 equatorial; O18 on C17 axial; C20 on C17 equatorial; hydrogen bond N22-H···O18 1.92 Å, 19.8
- 4: C1-O2-C3-O4 4°; O2-C3-C5-C6 173°; C5-C6-C7-F8 -100°; C16-C17-O18-C19 49°; C17-C20-C21-N22 -126°; C3 on C5 axial; C7 on C6 equatorial; C13 on C12 equatorial; C16 on C17 equatorial; O18 on C17 axial; C21 on C20 equatorial; N11 on C12 equatorial; O18 on C17 axial; C20 on C17 equatorial, 24.7
- 5: C1-O2-C3-O4 9°; O2-C3-C5-C6 -132°; C5-C6-C7-F8 42°; C16-C17-O18-C19 -169°; C17-C20-C21-N22 92°; C3 on C5 axial; C7 on C6 equatorial; C13 on C12 equatorial; C16 on C17 equatorial; O18 on C17 axial; C21 on C20 equatorial; N11 on C12 equatorial; O18 on C17 axial; C20 on C17 equatorial, 28.0

COC(=O)[C@@H]1[C@@H](C(F)F)CN[C@@]1(N)F:

- 1: C1-O2-C3-O4 3°; O2-C3-C5-C6 -150°; C5-C6-C7-F8 180°; N11-C12-N13-H24 60°, 0.0
- 2: C1-O2-C3-O4 -2°; O2-C3-C5-C6 38°; C5-C6-C7-F8 -64°; N11-C12-N13-H24 -174°, 5.6
- 3: C1-O2-C3-O4 4°; O2-C3-C5-C6 -159°; C5-C6-C7-F8 -63°; N11-C12-N13-H24 179°, 8.1
- 4: C1-O2-C3-O4 1°; O2-C3-C5-C6 -162°; C5-C6-C7-F8 176°; N11-C12-N13-H24 -55°, 9.9
- 5: C1-O2-C3-O4 -2°; O2-C3-C5-C6 -7°; C5-C6-C7-F8 57°; N11-C12-N13-H24 168°, 12.0

COC(=O)[C@@H]1[C@H](C(F)F)CN[C@@]1(N)F:

- 1: C1-O2-C3-O4 3°; O2-C3-C5-C6 -147°; C5-C6-C7-F8 173°; N11-C12-N13-H24 59°, 0.0
- 2: C1-O2-C3-O4 0°; O2-C3-C5-C6 -156°; C5-C6-C7-F8 55°; N11-C12-N13-H24 -175°, 8.0
- 3: C1-O2-C3-O4 -5°; O2-C3-C5-C6 -59°; C5-C6-C7-F8 63°; N11-C12-N13-H24 178°; hydrogen bond N13-H···O4 2.16 Å, 12.0
- 4: C1-O2-C3-O4 -2°; O2-C3-C5-C6 -121°; C5-C6-C7-F8 -58°; N11-C12-N13-H24 55°, 14.5
- 5: C1-O2-C3-O4 5°; O2-C3-C5-C6 62°; C5-C6-C7-F8 59°; N11-C12-N13-H24 -62°, 15.5